Bond dissociation enthalpy by substituent, calculated (isolated molecules, 298.15 K, machine-learned potential, ±0.5 kcal/mol)

substituent	molecule	product	bond dissociation enthalpy (kcal/mol)
H	NCCBr	[NH]CCBr + [H]	100.7
carbamoyl	NC(=O)C(N)CBr	[NH]C(CBr)C(N)=O + [H]	101.2
aminomethyl	NCC(N)CBr	[NH]C(CN)CBr + [H]	101.5
allyl	C=CCC(N)CBr	C=CCC([NH])CBr + [H]	101.6
fluoromethyl	NC(CF)CBr	[NH]C(CF)CBr + [H]	101.7
benzyl	NC(CBr)Cc1ccccc1	[NH]C(CBr)Cc1ccccc1 + [H]	102.1
phenyl	NC(CBr)c1ccccc1	[NH]C(CBr)c1ccccc1 + [H]	102.2
4-nitrophenyl	NC(CBr)c1ccc([N+](=O)[O-])cc1	[NH]C(CBr)c1ccc([N+](=O)[O-])cc1 + [H]	102.3
2-hydroxyethyl	NC(CBr)CCO	[NH]C(CBr)CCO + [H]	102.8
cyano	N#CC(N)CBr	N#CC([NH])CBr + [H]	103.8

substituent	molecule	product	bond dissociation enthalpy (kcal/mol)
tert-butyl	CC(C)(C)CC(O)CON=O	CC(C)(C)C[CH]CON=O + [OH]	94.8
mercapto	O=NOCC(O)CS	O=NOC[CH]CS + [OH]	95.4
H	CC(O)CON=O	C[CH]CON=O + [OH]	96.4
fluoro	O=NOCC(O)CF	O=NOC[CH]CF + [OH]	96.9
benzyl	O=NOCC(O)CCc1ccccc1	O=NOC[CH]CCc1ccccc1 + [OH]	97.4
ethynyl	C#CCC(O)CON=O	C#CC[CH]CON=O + [OH]	97.8
hydroxymethyl	O=NOCC(O)CCO	O=NOC[CH]CCO + [OH]	97.9
methoxycarbonyl	COC(=O)CC(O)CON=O	COC(=O)C[CH]CON=O + [OH]	98.5

substituent	molecule	product	bond dissociation enthalpy (kcal/mol)
bromo	NCC(=O)c1cccc(Br)c1	NC[C]=O + Brc1c[c]ccc1	97.0
chloro	NCC(=O)c1cccc(Cl)c1	NC[C]=O + Clc1c[c]ccc1	97.1
cyano	N#Cc1cccc(C(=O)CN)c1	N#Cc1c[c]ccc1 + NC[C]=O	97.1
fluoro	NCC(=O)c1cccc(F)c1	NC[C]=O + Fc1c[c]ccc1	97.3
formyl	NCC(=O)c1cccc(C=O)c1	NC[C]=O + O=Cc1c[c]ccc1	97.3
nitro	NCC(=O)c1cccc([N+](=O)[O-])c1	NC[C]=O + O=[N+]([O-])c1c[c]ccc1	97.3
methylsulfonyl	CS(=O)(=O)c1cccc(C(=O)CN)c1	CS(=O)(=O)c1c[c]ccc1 + NC[C]=O	97.3
trifluoromethyl	NCC(=O)c1cccc(C(F)(F)F)c1	NC[C]=O + FC(F)(F)c1c[c]ccc1	97.4
ethynyl	C#Cc1cccc(C(=O)CN)c1	C#Cc1c[c]ccc1 + NC[C]=O	97.4
H	NCC(=O)c1ccccc1	NC[C]=O + [c]1ccccc1	97.4
mercapto	NCC(=O)c1cccc(S)c1	NC[C]=O + Sc1c[c]ccc1	97.4
vinyl	C=Cc1cccc(C(=O)CN)c1	C=Cc1c[c]ccc1 + NC[C]=O	97.5
hydroxymethyl	NCC(=O)c1cccc(CO)c1	NC[C]=O + OCc1c[c]ccc1	97.5
acetyl	CC(=O)c1cccc(C(=O)CN)c1	CC(=O)c1c[c]ccc1 + NC[C]=O	97.6
phenyl	NCC(=O)c1cccc(-c2ccccc2)c1	NC[C]=O + [c]1cccc(-c2ccccc2)c1	97.6
methyl	Cc1cccc(C(=O)CN)c1	Cc1c[c]ccc1 + NC[C]=O	97.6
carboxy	NCC(=O)c1cccc(C(=O)O)c1	NC[C]=O + O=C(O)c1c[c]ccc1	97.6
ethyl	CCc1cccc(C(=O)CN)c1	CCc1c[c]ccc1 + NC[C]=O	97.6
isopropyl	CC(C)c1cccc(C(=O)CN)c1	CC(C)c1c[c]ccc1 + NC[C]=O	97.6
methoxycarbonyl	COC(=O)c1cccc(C(=O)CN)c1	COC(=O)c1c[c]ccc1 + NC[C]=O	97.6
acetoxy	CC(=O)Oc1cccc(C(=O)CN)c1	CC(=O)Oc1c[c]ccc1 + NC[C]=O	97.6
tert-butyl	CC(C)(C)c1cccc(C(=O)CN)c1	CC(C)(C)c1c[c]ccc1 + NC[C]=O	97.7
methylthio	CSc1cccc(C(=O)CN)c1	CSc1c[c]ccc1 + NC[C]=O	97.8
cyclopropyl	NCC(=O)c1cccc(C2CC2)c1	NC[C]=O + [c]1cccc(C2CC2)c1	97.8
benzyl	NCC(=O)c1cccc(Cc2ccccc2)c1	NC[C]=O + [c]1cccc(Cc2ccccc2)c1	97.8
aminomethyl	NCC(=O)c1cccc(CN)c1	NC[C]=O + NCc1c[c]ccc1	97.8
amino	NCC(=O)c1cccc(N)c1	NC[C]=O + Nc1c[c]ccc1	97.8
carbamoyl	NCC(=O)c1cccc(C(N)=O)c1	NC[C]=O + NC(=O)c1c[c]ccc1	97.9
dimethylamino	CN(C)c1cccc(C(=O)CN)c1	CN(C)c1c[c]ccc1 + NC[C]=O	98.0
hydroxy	NCC(=O)c1cccc(O)c1	NC[C]=O + Oc1c[c]ccc1	98.0
methoxy	COc1cccc(C(=O)CN)c1	COc1c[c]ccc1 + NC[C]=O	98.0
acetamido	CC(=O)Nc1cccc(C(=O)CN)c1	CC(=O)Nc1c[c]ccc1 + NC[C]=O	98.0